Computed enthalpies of isomers (gas phase, 298.15 K)

C8H10F3NO3 (±0.7 kcal/mol)

isomer: ΔH relative to the lowest isomer listed (kcal/mol)
C[C@H](CC(F)(F)F)c1cc(O)c(NO)o1: 67.8
COC(=O)CC(=O)[C@]1(C(F)(F)F)CCN1: 37.8
CC(=O)O[C@H]1CCN(C(F)(F)F)C(=O)C1: 0.0

C5H7FO3 (±0.19 kcal/mol)

O=C(O)[C@H]1C[C@H](F)CO1: 0.3
O=C(O)[C@H]1C[C@@H](F)CO1: 0.0

C7H7FS (±0.4 kcal/mol)

Fc1cscc1C1CC1: 30.0
C=CCc1ccc(F)s1: 28.1
CSc1ccccc1F: 4.9
CSc1ccc(F)cc1: 4.7
FCc1cccc(S)c1: 4.2
CSc1cccc(F)c1: 3.3
Fc1ccccc1CS: 2.0
Cc1ccc(F)cc1S: 0.0